Calculated deprotonation enthalpies (isolated molecules, 298.15 K, machine-learned potential, ±2 kJ/mol)

CC(=O)CC(=O)OCc1ccccc1:

ion formed: atom; deprotonation enthalpy (kJ/mol)
- CC(=O)[CH-]C(=O)OCc1ccccc1: C; 1425
- [CH2-]C(=O)CC(=O)OCc1ccccc1: C; 1515

C#CCCCCCS(C)(=O)=O:

- C#CCCCCCS([CH2-])(=O)=O: C; 1527
- C#CCCCC[CH-]S(C)(=O)=O: C; 1531
- [C-]#CCCCCCS(C)(=O)=O: C; 1541

O=S(=O)(O)OCCCCc1ccccc1:

- O=S(=O)([O-])OCCCCc1ccccc1: O; 1304

O=C(Cl)CCC(=O)[N+](=O)[O-]:

- O=C(Cl)C[CH-]C(=O)[N+](=O)[O-]: C; 1376
- O=C(Cl)[CH-]CC(=O)[N+](=O)[O-]: C; 1411

CC(=O)C1CC(C2CC2)OC1=O:

- CC(=O)[C-]1CC(C2CC2)OC1=O: C; 1420
- [CH2-]C(=O)C1CC(C2CC2)OC1=O: C; 1494

COC(=O)CCCCC(N)=O:

- COC(=O)[CH-]CCCC(N)=O: C; 1487
- COC(=O)CCCCC([NH-])=O: N; 1505
- COC(=O)CCC[CH-]C(N)=O: C; 1554

C#CC(Br)CCOc1ccccc1:

- [C-]#CC(Br)CCOc1ccccc1: C; 1511

Cc1oc(C(N)=O)cc1C(C)(C)C:

- Cc1oc(C([NH-])=O)cc1C(C)(C)C: N; 1501

O=C(O)CC=S:

- O=C(O)[CH-]C=S: C; 1357
- O=C([O-])CC=S: O; 1394